# Bonds broken and formed (computed, gas phase, 298.15 K, bond dissociation enthalpies in kcal/mol, ±0.5 kcal/mol)

O=C(O)Cc1cncs1 + hydrogen sulfide, S → O=C(O)S + Cc1cncs1
Broken: C-C in O=C(O)Cc1cncs1 77.3, S-H in hydrogen sulfide, S 90.9
Formed: C-S in O=C(O)S 78.1, C-H in Cc1cncs1 88.2
ΔH = 168.2 - 166.3 = 1.9 kcal/mol

C#Cc1ccc(C#N)s1 + hydrogen fluoride, F → N#Cc1ccc(F)s1 + acetylene, C#C
Broken: C-C in C#Cc1ccc(C#N)s1 143.9, F-H in hydrogen fluoride, F 136.3
Formed: C-F in N#Cc1ccc(F)s1 123.7, C-H in acetylene, C#C 133.2
ΔH = 280.2 - 256.9 = 23.3 kcal/mol